Conformers of Sc1cncc2c1nc(CN[C@H]1CCCNC1)c1ccnnc12, calculated (isolated molecules, atoms numbered as in the SMILES, hydrogens last, ±0.1 kcal/mol)

{"conformer": "1", "shape": "H24-S1-C2-C3 -179°; N8-C9-C10-N11 120°; C9-C10-N11-C12 -60°; C10-N11-C12-C13 -179°; N11 on C12 equatorial", "relative_energy_kcal_per_mol": 0.00}
{"conformer": "2", "shape": "H24-S1-C2-C3 -179°; N8-C9-C10-N11 -124°; C9-C10-N11-C12 85°; C10-N11-C12-C13 164°; N11 on C12 equatorial", "relative_energy_kcal_per_mol": 0.50}
{"conformer": "3", "shape": "H24-S1-C2-C3 0°; N8-C9-C10-N11 -117°; C9-C10-N11-C12 -174°; C10-N11-C12-C13 173°; N11 on C12 equatorial", "relative_energy_kcal_per_mol": 1.19}
{"conformer": "4", "shape": "H24-S1-C2-C3 -179°; N8-C9-C10-N11 13°; C9-C10-N11-C12 89°; C10-N11-C12-C13 -48°; N11 on C12 equatorial", "relative_energy_kcal_per_mol": 3.00}
{"conformer": "5", "shape": "H24-S1-C2-C3 -174°; N8-C9-C10-N11 -12°; C9-C10-N11-C12 154°; C10-N11-C12-C13 -66°; N11 on C12 equatorial", "relative_energy_kcal_per_mol": 3.50}